Vibrations (computed, gas phase, harmonic):

**CSc1nccc(C)c1C(C)(C)C, C11H17NS**

Vibrational wavenumbers, cm⁻¹: 34, 47, 80, 164, 181, 190, 215, 220, 227, 257, 264, 273, 308, 345, 366, 397, 424, 431, 463, 520, 534, 568, 581, 610, 745, 770, 782, 831, 853, 874, 946, 953, 968, 977, 980, 987, 1028, 1050, 1058, 1063, 1084, 1166, 1182, 1232, 1239, 1245, 1275, 1291, 1355, 1374, 1402, 1406, 1422, 1437, 1460, 1469, 1481, 1486, 1490, 1497, 1504, 1510, 1516, 1533, 1544, 1588, 1615, 3029, 3035, 3047, 3058, 3066, 3096, 3100, 3113, 3134, 3143, 3148, 3153, 3165, 3167, 3171, 3171, 3197
Zero-point energy: 7.027 eV
Entropy at 298.15 K (vibrations below 60 cm^-1 counted as 60): 486.5 J/(mol K)
Rotational constants (GHz): 0.913, 0.679, 0.432

**CSc1nccc2c1[C@@](/C=N/O)(NN)[C@@H]2O, C9H12N4O2S**

Vibrational wavenumbers, cm⁻¹: 42, 52, 73, 95, 102, 125, 150, 160, 176, 188, 227, 238, 282, 299, 332, 343, 370, 386, 412, 463, 473, 517, 535, 568, 582, 625, 674, 722, 742, 786, 810, 835, 840, 913, 922, 940, 981, 983, 985, 989, 1006, 1069, 1111, 1149, 1165, 1169, 1224, 1233, 1246, 1254, 1287, 1298, 1323, 1332, 1358, 1422, 1440, 1464, 1464, 1471, 1482, 1502, 1608, 1630, 1685, 1698, 3055, 3062, 3124, 3160, 3168, 3173, 3216, 3440, 3530, 3568, 3682, 3839
Zero-point energy: 5.892 eV
Entropy at 298.15 K (vibrations below 60 cm^-1 counted as 60): 532.7 J/(mol K)
Rotational constants (GHz): 0.626, 0.367, 0.321

**CSc1nccc2c1[C@@](/C=N\O)(NN)[C@H]2O, C9H12N4O2S**

Vibrational wavenumbers, cm⁻¹: 37, 53, 67, 89, 105, 143, 156, 166, 186, 212, 236, 250, 279, 305, 324, 375, 402, 418, 463, 481, 526, 539, 550, 590, 658, 677, 688, 741, 755, 779, 811, 835, 843, 877, 923, 930, 936, 981, 982, 989, 1025, 1069, 1093, 1122, 1156, 1175, 1218, 1226, 1251, 1261, 1296, 1319, 1334, 1341, 1358, 1384, 1422, 1464, 1466, 1476, 1483, 1500, 1611, 1630, 1659, 1708, 3063, 3108, 3162, 3168, 3171, 3172, 3214, 3432, 3442, 3577, 3666, 3839
Zero-point energy: 5.915 eV
Entropy at 298.15 K (vibrations below 60 cm^-1 counted as 60): 524.3 J/(mol K)
Rotational constants (GHz): 0.636, 0.421, 0.379

**CSc1nccc2c1nnn2P(C)C, C8H11N4PS**

Vibrational wavenumbers, cm⁻¹: 33, 54, 80, 106, 136, 169, 183, 190, 199, 218, 224, 256, 262, 297, 331, 424, 444, 536, 536, 626, 630, 668, 686, 700, 730, 743, 795, 816, 838, 869, 887, 913, 975, 978, 981, 982, 994, 1014, 1078, 1132, 1218, 1275, 1319, 1322, 1334, 1357, 1367, 1379, 1429, 1457, 1464, 1469, 1470, 1479, 1484, 1487, 1620, 1625, 3039, 3040, 3063, 3130, 3131, 3144, 3144, 3161, 3167, 3185, 3225
Zero-point energy: 5.126 eV
Entropy at 298.15 K (vibrations below 60 cm^-1 counted as 60): 501.2 J/(mol K)
Rotational constants (GHz): 1.434, 0.296, 0.263